Tautomeric equilibria (computed, isolated molecules, 298.15 K, from a machine-learned potential, ±0.7 kcal/mol)

| tautomer A | tautomer B | ΔH (A to B) (kcal/mol) | ΔG (A to B) (kcal/mol) |
| --- | --- | --- | --- |
| CC(=O)Nc1ccc2c(S(C)(=O)=O)c[nH]c2c1 | C=C(O)Nc1ccc2c(S(C)(=O)=O)c[nH]c2c1 | 25.1 | 25.7 |
| CC(=O)Nc1ccc2c(S(C)(=O)=O)c[nH]c2c1 | CC(O)=Nc1ccc2c(S(C)(=O)=O)c[nH]c2c1 | 10.8 | 11.2 |
| CC(=O)Nc1ccc2c(S)c[nH]c2c1 | CC(=O)N=C1C=CC2=C(S)CNC2=C1 | 32.3 | 32.3 |
| CC(=O)Nc1ccc2c(S)c[nH]c2c1 | C=C(O)N=C1C=CC2=C(S)CNC2=C1 | 48.7 | 49.4 |
| CC(=O)Nc1ccc2c(S)c[nH]c2c1 | C=C(O)Nc1ccc2c(S)c[nH]c2c1 | 25.1 | 25.7 |
| CC(=O)Nc1ccc2c(S)c[nH]c2c1 | CC(O)=Nc1ccc2c(c1)=NCC=2S | 34.3 | 34.6 |
| CC(=O)Nc1ccc2c([N+](=O)[O-])c[nH]c2c1 | CC(O)=Nc1ccc2c(c1)N=CC2[N+](=O)[O-] | 25.8 | 25.9 |
| CC(=O)Nc1ccc2c([N+](=O)[O-])c[nH]c2c1 | C=C(O)Nc1ccc2c(c1)N=CC2[N+](=O)[O-] | 40.1 | 40.3 |
| CC(=O)Nc1ccc2c([N+](=O)[O-])c[nH]c2c1 | CC(=O)Nc1ccc2c(c1)N=CC2[N+](=O)[O-] | 16.3 | 15.9 |
| CC(=O)Nc1ccc2c([N+](=O)[O-])c[nH]c2c1 | CC(=O)Nc1ccc2c(c1)N=CC2=[N+]([O-])O | 17.2 | 16.9 |